## Bond dissociation enthalpy by substituent (computed, gas phase, 298.15 K, from a machine-learned potential, ±0.7 kcal/mol)

{"substituent": "hydroxymethyl", "molecule": "OCCNc1cccc(Cc2ccccc2)c1", "product": "OCC[N]c1cccc(Cc2ccccc2)c1 + [H]", "bond_dissociation_enthalpy_kcal_per_mol": 87.0}
{"substituent": "carboxy", "molecule": "O=C(O)CNc1cccc(Cc2ccccc2)c1", "product": "O=C(O)C[N]c1cccc(Cc2ccccc2)c1 + [H]", "bond_dissociation_enthalpy_kcal_per_mol": 87.7}
{"substituent": "ethyl", "molecule": "CCCNc1cccc(Cc2ccccc2)c1", "product": "CCC[N]c1cccc(Cc2ccccc2)c1 + [H]", "bond_dissociation_enthalpy_kcal_per_mol": 88.1}
{"substituent": "cyano", "molecule": "N#CCNc1cccc(Cc2ccccc2)c1", "product": "N#CC[N]c1cccc(Cc2ccccc2)c1 + [H]", "bond_dissociation_enthalpy_kcal_per_mol": 88.1}
{"substituent": "methyl", "molecule": "CCNc1cccc(Cc2ccccc2)c1", "product": "CC[N]c1cccc(Cc2ccccc2)c1 + [H]", "bond_dissociation_enthalpy_kcal_per_mol": 88.5}
{"substituent": "dimethylamino", "molecule": "CN(C)CNc1cccc(Cc2ccccc2)c1", "product": "CN(C)C[N]c1cccc(Cc2ccccc2)c1 + [H]", "bond_dissociation_enthalpy_kcal_per_mol": 88.5}
{"substituent": "aminomethyl", "molecule": "NCCNc1cccc(Cc2ccccc2)c1", "product": "NCC[N]c1cccc(Cc2ccccc2)c1 + [H]", "bond_dissociation_enthalpy_kcal_per_mol": 88.6}
{"substituent": "H", "molecule": "CNc1cccc(Cc2ccccc2)c1", "product": "C[N]c1cccc(Cc2ccccc2)c1 + [H]", "bond_dissociation_enthalpy_kcal_per_mol": 88.6}
{"substituent": "isopropyl", "molecule": "CC(C)CNc1cccc(Cc2ccccc2)c1", "product": "CC(C)C[N]c1cccc(Cc2ccccc2)c1 + [H]", "bond_dissociation_enthalpy_kcal_per_mol": 88.7}
{"substituent": "vinyl", "molecule": "C=CCNc1cccc(Cc2ccccc2)c1", "product": "C=CC[N]c1cccc(Cc2ccccc2)c1 + [H]", "bond_dissociation_enthalpy_kcal_per_mol": 89.1}
{"substituent": "amino", "molecule": "NCNc1cccc(Cc2ccccc2)c1", "product": "NC[N]c1cccc(Cc2ccccc2)c1 + [H]", "bond_dissociation_enthalpy_kcal_per_mol": 89.2}
{"substituent": "methylthio", "molecule": "CSCNc1cccc(Cc2ccccc2)c1", "product": "CSC[N]c1cccc(Cc2ccccc2)c1 + [H]", "bond_dissociation_enthalpy_kcal_per_mol": 89.2}
{"substituent": "ethynyl", "molecule": "C#CCNc1cccc(Cc2ccccc2)c1", "product": "C#CC[N]c1cccc(Cc2ccccc2)c1 + [H]", "bond_dissociation_enthalpy_kcal_per_mol": 89.3}
{"substituent": "cyclopropyl", "molecule": "c1ccc(Cc2cccc(NCC3CC3)c2)cc1", "product": "c1ccc(Cc2cccc([N]CC3CC3)c2)cc1 + [H]", "bond_dissociation_enthalpy_kcal_per_mol": 89.3}
{"substituent": "hydroxy", "molecule": "OCNc1cccc(Cc2ccccc2)c1", "product": "OC[N]c1cccc(Cc2ccccc2)c1 + [H]", "bond_dissociation_enthalpy_kcal_per_mol": 89.5}
{"substituent": "formyl", "molecule": "O=CCNc1cccc(Cc2ccccc2)c1", "product": "O=CC[N]c1cccc(Cc2ccccc2)c1 + [H]", "bond_dissociation_enthalpy_kcal_per_mol": 89.5}
{"substituent": "methoxy", "molecule": "COCNc1cccc(Cc2ccccc2)c1", "product": "COC[N]c1cccc(Cc2ccccc2)c1 + [H]", "bond_dissociation_enthalpy_kcal_per_mol": 90.0}
{"substituent": "carbamoyl", "molecule": "NC(=O)CNc1cccc(Cc2ccccc2)c1", "product": "NC(=O)C[N]c1cccc(Cc2ccccc2)c1 + [H]", "bond_dissociation_enthalpy_kcal_per_mol": 90.1}
{"substituent": "acetyl", "molecule": "CC(=O)CNc1cccc(Cc2ccccc2)c1", "product": "CC(=O)C[N]c1cccc(Cc2ccccc2)c1 + [H]", "bond_dissociation_enthalpy_kcal_per_mol": 90.2}
{"substituent": "mercapto", "molecule": "SCNc1cccc(Cc2ccccc2)c1", "product": "SC[N]c1cccc(Cc2ccccc2)c1 + [H]", "bond_dissociation_enthalpy_kcal_per_mol": 90.2}
{"substituent": "bromo", "molecule": "BrCNc1cccc(Cc2ccccc2)c1", "product": "BrC[N]c1cccc(Cc2ccccc2)c1 + [H]", "bond_dissociation_enthalpy_kcal_per_mol": 91.5}
{"substituent": "chloro", "molecule": "ClCNc1cccc(Cc2ccccc2)c1", "product": "ClC[N]c1cccc(Cc2ccccc2)c1 + [H]", "bond_dissociation_enthalpy_kcal_per_mol": 91.8}
{"substituent": "fluoro", "molecule": "FCNc1cccc(Cc2ccccc2)c1", "product": "FC[N]c1cccc(Cc2ccccc2)c1 + [H]", "bond_dissociation_enthalpy_kcal_per_mol": 91.9}
{"substituent": "nitro", "molecule": "O=[N+]([O-])CNc1cccc(Cc2ccccc2)c1", "product": "O=[N+]([O-])C[N]c1cccc(Cc2ccccc2)c1 + [H]", "bond_dissociation_enthalpy_kcal_per_mol": 92.6}